**Computed geometry (isolated molecules, Å, at the energy minimum)**

53
C17H32BrNOSi
H 0.758 2.606 4.026
C -0.791 -1.814 -1.905
H 1.849 1.252 4.282
C -0.355 -2.761 1.294
C -1.787 -2.478 -0.962
C -1.552 -2.149 0.500
H 0.558 3.173 -3.058
H 1.034 2.551 -1.477
H -1.120 -0.302 -4.779
C 1.811 0.143 -3.473
H 1.702 -1.154 -1.146
C -0.634 -0.336 -1.538
H 1.792 -0.912 -3.752
H -1.137 -1.928 -2.934
H 2.114 0.708 -4.357
C -0.361 -1.457 2.127
C -1.047 0.697 -4.345
Si 0.136 0.736 -2.893
H -2.250 1.000 0.550
N 1.979 2.049 2.363
H 1.570 2.837 1.878
H -1.557 2.068 2.780
H -2.051 1.007 -4.051
H -0.520 -3.691 1.830
C -0.930 1.368 2.223
H -1.789 -3.564 -1.092
H -2.788 -2.131 -1.231
H 1.755 -1.385 0.578
C 0.274 2.490 -2.257
C -1.007 -0.748 0.927
H -0.494 0.564 4.163
H 0.533 -2.851 0.673
H 2.264 0.884 0.717
H 0.108 0.861 0.062
C 1.179 1.713 3.555
H 2.569 0.287 -2.703
H 2.903 2.349 2.644
C 1.496 -0.667 -0.196
H 1.043 -1.130 3.745
Br -1.727 -1.860 3.570
C 0.677 -0.635 2.844
O 2.382 0.440 -0.140
H -2.461 -2.358 1.062
C 0.016 -0.204 -0.145
H 1.534 -0.464 2.198
C 0.056 0.727 3.235
C -1.841 0.434 1.391
H -2.680 0.083 1.989
H -1.651 0.080 -1.462
H -0.675 2.839 -1.844
H -0.359 1.980 1.523
H 0.179 -2.317 -1.853
H -0.708 1.372 -5.133
SMILES: C[Si](C)(C)[C@H]1CC[C@H]2C[C@@]3(Br)C[C@@H](CN)CC[C@]23[C@H]1CO

53
C17H32BrNOSi
C 1.580 1.432 0.672
H 3.255 0.107 -4.679
C 1.371 -0.325 -1.191
H 2.342 1.829 0.003
C 4.264 0.790 -1.713
N -5.206 0.327 2.789
H 2.869 -1.349 0.012
C 0.629 0.547 -0.125
H 1.611 -3.388 0.520
H 3.019 -1.384 -3.775
H 1.363 -1.260 1.762
C 1.784 2.288 -2.773
H 1.721 2.940 -1.902
H -2.596 -0.057 3.376
H 4.329 1.416 -0.823
C 1.076 -2.528 0.114
C -0.602 -1.875 2.239
H -2.182 1.326 2.365
C -0.265 -0.420 0.684
H -1.124 -0.776 -1.270
C -1.451 -0.828 -0.235
H 4.684 -0.187 -1.466
H -2.418 1.102 -0.173
H 1.625 -0.504 -4.402
C 2.611 -0.387 -3.949
H -0.007 1.249 -0.675
H -1.445 -2.451 1.860
H 0.581 2.324 2.073
Br 0.257 0.486 3.539
O 0.921 2.569 1.208
H 2.100 0.874 1.453
C 0.509 -1.645 1.195
H 4.902 1.235 -2.479
H 0.775 2.176 -3.176
H -5.283 0.297 0.717
H 0.297 -2.905 -0.553
H -6.146 0.699 2.811
H 2.486 -2.154 -1.495
C -3.290 -0.173 1.323
H -3.415 -0.190 -0.829
H -4.701 0.788 3.534
C 2.042 -1.610 -0.656
H 2.385 2.795 -3.530
Si 2.519 0.615 -2.370
H -3.528 -1.235 1.442
C -0.890 -0.350 2.138
H -0.317 -2.251 3.218
H 0.605 -0.673 -1.896
C -2.683 0.046 -0.053
H -4.373 1.673 1.334
C -2.267 0.235 2.377
C -4.584 0.607 1.496
H -1.739 -1.867 -0.067
SMILES: C[Si](C)(C)[C@H]1CC[C@@H]2C[C@]3(Br)C[C@@H](CN)CC[C@]23[C@H]1CO